Calculated reaction enthalpies from bond strengths (isolated molecules, 298.15 K, bond dissociation enthalpies in kcal/mol, machine-learned potential, ±0.5 kcal/mol):

acetophenone, CC(=O)c1ccccc1 + hydrogen peroxide, OO -> methanol, CO + benzoic acid, O=C(O)c1ccccc1; broken C-C in acetophenone, CC(=O)c1ccccc1 84.9, O-O in hydrogen peroxide, OO 50.1; formed C-O in methanol, CO 91.8, C-O in benzoic acid, O=C(O)c1ccccc1 109.5; ΔH 135.0 - 201.3 = -66.3 kcal/mol

dimethylphosphinobenzene, CP(C)c1ccccc1 + hydrogen chloride, Cl -> chlorobenzene, Clc1ccccc1 + CPC; broken C-P in dimethylphosphinobenzene, CP(C)c1ccccc1 84.9, Cl-H in hydrogen chloride, Cl 103.0; formed C-Cl in chlorobenzene, Clc1ccccc1 96.9, P-H in CPC 80.1; ΔH 187.9 - 177.0 = 10.9 kcal/mol